# Conformers, calculated (isolated molecules, atoms numbered as in the SMILES, hydrogens last, ±0.004 eV)

## N[C@]1(OC(=O)c2ccccc2)CCNC[C@H]2[C@@H](Cl)CC[C@@H]21

conformer: shape, ΔE (eV)
1: H22-N1-C2-O3 61°; N1-C2-O3-C4 -54°; C2-O3-C4-O5 0°; O3-C4-C6-C7 178°; hydrogen bond N1-H···O5 2.21 Å, 0.000
2: H22-N1-C2-O3 -52°; N1-C2-O3-C4 49°; C2-O3-C4-O5 -3°; O3-C4-C6-C7 -2°; hydrogen bond N1-H···O5 2.17 Å, 0.066
3: H22-N1-C2-O3 59°; N1-C2-O3-C4 177°; C2-O3-C4-O5 1°; O3-C4-C6-C7 -1°, 0.067
4: H22-N1-C2-O3 62°; N1-C2-O3-C4 -56°; C2-O3-C4-O5 1°; O3-C4-C6-C7 180°; hydrogen bond N1-H···O5 2.22 Å, 0.073
5: H22-N1-C2-O3 -59°; N1-C2-O3-C4 -57°; C2-O3-C4-O5 -1°; O3-C4-C6-C7 180°; hydrogen bond N1-H···O5 2.21 Å, 0.079

## N[C@]1(OC(=O)c2ccccc2)CCNC[C@H]2[C@@H]1CC[C@H]2Cl

1: H22-N1-C2-O3 55°; N1-C2-O3-C4 -51°; C2-O3-C4-O5 0°; O3-C4-C6-C7 0°; hydrogen bond N1-H···O5 2.16 Å, 0.000
2: H22-N1-C2-O3 -69°; N1-C2-O3-C4 -179°; C2-O3-C4-O5 0°; O3-C4-C6-C7 2°, 0.055
3: H22-N1-C2-O3 -64°; N1-C2-O3-C4 -57°; C2-O3-C4-O5 -3°; O3-C4-C6-C7 177°; hydrogen bond N1-H···O5 2.21 Å, 0.145
4: H22-N1-C2-O3 63°; N1-C2-O3-C4 -51°; C2-O3-C4-O5 -3°; O3-C4-C6-C7 -177°; hydrogen bond N1-H···O5 2.18 Å, 0.148
5: H22-N1-C2-O3 -62°; N1-C2-O3-C4 -57°; C2-O3-C4-O5 -3°; O3-C4-C6-C7 179°; hydrogen bond N1-H···O5 2.22 Å, 0.170

## C=C[C@H]1CC[C@H]2[C@H]1CC[C@H]2S(=O)(=O)Nc1nc2ccccc2[nH]1

1: C1-C2-C3-C4 123°; C9-C10-S11-O12 69°; C10-S11-N14-C15 60°; S11-N14-C15-N16 -137°; hydrogen bond N23-H···O13 2.18 Å, 0.000
2: C1-C2-C3-C4 -14°; C9-C10-S11-O12 -64°; C10-S11-N14-C15 60°; S11-N14-C15-N16 -135°; hydrogen bond N23-H···O12 2.19 Å, 0.013
3: C1-C2-C3-C4 123°; C9-C10-S11-O12 53°; C10-S11-N14-C15 -60°; S11-N14-C15-N16 136°; hydrogen bond N23-H···O13 2.18 Å, 0.022

## C=C[C@H]1CC[C@H]2[C@H]1CC[C@@H]2S(=O)(=O)Nc1nc2ccccc2[nH]1

1: C1-C2-C3-C4 123°; C9-C10-S11-O12 -65°; C10-S11-N14-C15 -61°; S11-N14-C15-N16 141°; hydrogen bond N23-H···O13 2.17 Å, 0.000
2: C1-C2-C3-C4 123°; C9-C10-S11-O12 70°; C10-S11-N14-C15 -62°; S11-N14-C15-N16 140°; hydrogen bond N23-H···O12 2.17 Å, 0.000
3: C1-C2-C3-C4 119°; C9-C10-S11-O12 39°; C10-S11-N14-C15 61°; S11-N14-C15-N16 -122°, 0.014
4: C1-C2-C3-C4 123°; C9-C10-S11-O12 178°; C10-S11-N14-C15 -68°; S11-N14-C15-N16 134°; hydrogen bond N23-H···O13 2.20 Å, 0.034

## C=C[C@H]1CC[C@H]2[C@@H]1CC[C@H]2S(=O)(=O)Nc1nc2ccccc2[nH]1

1: C1-C2-C3-C4 -129°; C9-C10-S11-O12 178°; C10-S11-N14-C15 -59°; S11-N14-C15-N16 136°; hydrogen bond N23-H···O12 2.19 Å, 0.000
2: C1-C2-C3-C4 6°; C9-C10-S11-O12 42°; C10-S11-N14-C15 67°; S11-N14-C15-N16 -136°; hydrogen bond N23-H···O12 2.17 Å, 0.004
3: C1-C2-C3-C4 -128°; C9-C10-S11-O12 177°; C10-S11-N14-C15 66°; S11-N14-C15-N16 -135°; hydrogen bond N23-H···O13 2.17 Å, 0.008
4: C1-C2-C3-C4 -127°; C9-C10-S11-O12 57°; C10-S11-N14-C15 58°; S11-N14-C15-N16 -133°; hydrogen bond N23-H···O13 2.20 Å, 0.010
5: C1-C2-C3-C4 121°; C9-C10-S11-O12 180°; C10-S11-N14-C15 -60°; S11-N14-C15-N16 139°; hydrogen bond N23-H···O12 2.18 Å, 0.076

## C#CN(C(=O)c1nnc(O)n1C)[Si](C)(C)C

1: C2-N3-C4-O5 -11°; N3-C4-C6-N7 -23°; N8-C9-O10-H18 0°; C2-N3-Si13-C14 139°, 0.000
2: C2-N3-C4-O5 170°; N3-C4-C6-N7 -23°; N8-C9-O10-H18 1°; C2-N3-Si13-C14 127°, 0.013